**Calculated geometry and vibrations of O=C(NCF)OCO, C3H6FNO3 (isolated molecules, Å, at the energy minimum)**

14
O=C(NCF)OCO C3H6FNO3
O -0.3259 -0.9145 -0.7711
C 0.0186 -0.0195 -0.0327
N 1.1046 0.7830 -0.2289
C 2.0549 0.4823 -1.2288
F 3.0219 -0.3960 -0.7598
O -0.6396 0.3467 1.0775
C -1.8003 -0.4655 1.3384
O -2.7886 -0.2830 0.3963
H 1.3508 1.4023 0.5222
H 2.5715 1.3879 -1.5319
H 1.5517 0.0042 -2.0623
H -1.4692 -1.5012 1.3955
H -2.1684 -0.1095 2.2923
H -2.4818 -0.7172 -0.4067

Harmonic vibrations (cm^-1): 61, 80, 116, 163, 243, 344, 397, 501, 541, 563, 637, 724, 803, 911, 1002, 1023, 1077, 1139, 1153, 1212, 1279, 1314, 1326, 1422, 1442, 1460, 1510, 1522, 1568, 1792, 3079, 3106, 3178, 3181, 3656, 3791
Zero-point energy: 67.6 kcal/mol
Entropy at 298.15 K (vibrations below 60 cm^-1 counted as 60): 376.6 J/(mol K)
Rotational constants (GHz): 6.259, 0.977, 0.931